**Computed enthalpies of isomers (gas phase, 298.15 K)**

C8H9F3O2 (±0.01 eV)

isomer: ΔH relative to the lowest isomer listed (eV)
C=C(CO/C=C\[C@@H]1CO1)C(F)(F)F: 0.008
C=C(CO/C=C/[C@@H]1CO1)C(F)(F)F: 0.000

C12H13BrO (±0.01 eV)

O=C1CC[C@@H](Br)C[C@H]1c1ccccc1: 0.032
O=C1CC[C@@H](Br)C[C@@H]1c1ccccc1: 0.000

C15H27FN2OS (±0.04 eV)

CC[C@@]1(F)[C@@H](N(C)C)SCO[C@@H]2CCN[C@@H]3CCC[C@@]321: 1.499
C[C@@H](C1CCCC1)[C@@]12C[C@](N)(F)CCC[C@@H]1S[C@H](O)N2: 0.000

C5H8O4 (±0.008 eV)

CC(=O)O/C=C\COO: 0.000
CC(=O)O/C=C/COO: 0.001

C13H24Si (±0.03 eV)

C=C[C@@H](C[C@H](C=C)[Si](C)(C)C)C1CC1: 0.957
C=CC[C@@H](C=C)C[C@H](C=C)[Si](C)(C)C: 0.717
CC(C)(C)/C=C/C=C/C=C/[Si](C)(C)C: 0.000
C=C[C@@H](C[C@H](C=C)[Si](C)(C)C)C(=C)C: 0.590

C8H11NO2 (±0.009 eV)

CC#CC/C(O)=C/NC(C)=O: 0.000
CC#CC/C(O)=C\NC(C)=O: 0.247

C13H21N3O2 (±0.012 eV)

CN(c1nnc(CO)o1)[C@@]12CCCC[C@H]1CCC2: 0.298
CN(c1nnc(CO)o1)[C@@]12CCCC[C@@H]1CCC2: 0.000

C9H10N2 (±0.009 eV)

C=C[C@@H](C#CC)N/C=C/C#N: 0.060
C=C[C@@H](C#CC)N/C=C\C#N: 0.000